# Effects of one substituent (computed, gas phase, 298.15 K, ±0.5 kcal/mol)

## Bond dissociation enthalpy

substituent  molecule                   product                           bond dissociation enthalpy (kcal/mol)
azido        [N-]=[N+]=Nc1cccc(CS)c1    [N-]=[N+]=Nc1c[c]ccc1 + [CH2]S    96.5
sulfooxy     O=S(=O)(O)Oc1cccc(CS)c1    O=S(=O)(O)Oc1c[c]ccc1 + [CH2]S    97.0
nitrooxy     O=[N+]([O-])Oc1cccc(CS)c1  O=[N+]([O-])Oc1c[c]ccc1 + [CH2]S  96.8
H            SCc1ccccc1                 [CH2]S + [c]1ccccc1               96.2
methylthio   CSc1cccc(CS)c1             CSc1c[c]ccc1 + [CH2]S             96.5
nitroamino   O=[N+]([O-])Nc1cccc(CS)c1  O=[N+]([O-])Nc1c[c]ccc1 + [CH2]S  97.0
isopropyl    CC(C)c1cccc(CS)c1          CC(C)c1c[c]ccc1 + [CH2]S          96.3
cyanomethyl  N#CCc1cccc(CS)c1           N#CCc1c[c]ccc1 + [CH2]S           96.6

substituent    molecule                     product                       bond dissociation enthalpy (kcal/mol)
H              2-fluoropyridine, Fc1ccccn1  Fc1[c]cccn1 + [H]             115.0
carboxy        O=C(O)c1ccc(F)nc1            O=C(O)c1c[c]c(F)nc1 + [H]     115.5
ethynyl        C#Cc1ccc(F)nc1               C#Cc1c[c]c(F)nc1 + [H]        115.1
bromo          Fc1ccc(Br)cn1                Fc1[c]cc(Br)cn1 + [H]         115.0
phenyl         Fc1ccc(-c2ccccc2)cn1         Fc1[c]cc(-c2ccccc2)cn1 + [H]  114.8
acetamido      CC(=O)Nc1ccc(F)nc1           CC(=O)Nc1c[c]c(F)nc1 + [H]    114.9
amino          Nc1ccc(F)nc1                 Nc1c[c]c(F)nc1 + [H]          114.6
hydroxymethyl  OCc1ccc(F)nc1                OCc1c[c]c(F)nc1 + [H]         114.9

## Hydrolysis of the C(=O)-O bond with O

substituent      molecule                  product                       reaction enthalpy (kcal/mol)
amino            NCOC(=O)CC1CC1            NCO + O=C(O)CC1CC1            3.7
benzyl           O=C(CC1CC1)OCCc1ccccc1    O=C(O)CC1CC1 + OCCc1ccccc1    3.9
trifluoromethyl  O=C(CC1CC1)OCC(F)(F)F     O=C(O)CC1CC1 + OCC(F)(F)F     1.9
methyl           CCOC(=O)CC1CC1            CCO + O=C(O)CC1CC1            4.6
4-methylphenyl   Cc1ccc(COC(=O)CC2CC2)cc1  Cc1ccc(CO)cc1 + O=C(O)CC1CC1  4.4
bromo            O=C(CC1CC1)OCBr           O=C(O)CC1CC1 + OCBr           0.8
carbamoyl        NC(=O)COC(=O)CC1CC1       NC(=O)CO + O=C(O)CC1CC1       1.8
cyclopropyl      O=C(CC1CC1)OCC1CC1        O=C(O)CC1CC1 + OCC1CC1        4.1